# Calculated bond dissociation enthalpies (isolated molecules, 298.15 K, some bonds left out, ±0.5 kcal/mol)

## O=CCCC(=O)CO

| bond | radicals formed | bond dissociation enthalpy (kcal/mol) |
| --- | --- | --- |
| O-H | [O]CC(=O)CCC=O + hydrogen atom, [H] | 107.5 |
| C-H | O=CC[CH]C(=O)CO + hydrogen atom, [H] | 93.6 |
| C-H | O=C[CH]CC(=O)CO + hydrogen atom, [H] | 93.0 |
| C-H | O=[C]CCC(=O)CO + hydrogen atom, [H] | 90.6 |
| C-O | [CH2]C(=O)CCC=O + hydroxyl radical, [OH] | 90.5 |
| C-C | [CH2]CC=O + O=[C]CO | 88.1 |
| C-C | formyl radical, [CH]=O + [CH2]CC(=O)CO | 85.3 |
| C-C | O=[C]CCC=O + [CH2]O | 84.0 |
| C-H | O=CCCC(=O)[CH]O + hydrogen atom, [H] | 81.4 |
| C-C | [CH2]C=O + [CH2]C(=O)CO | 78.8 |

## C=CCC(C)CCO

| bond | radicals formed | bond dissociation enthalpy (kcal/mol) |
| --- | --- | --- |
| C-H | [CH]=CCC(C)CCO + hydrogen atom, [H] | 111.2 |
| C-H | C=[C]CC(C)CCO + hydrogen atom, [H] | 107.7 |
| O-H | C=CCC(C)CC[O] + hydrogen atom, [H] | 104.9 |
| C-H | [CH2]C(CC=C)CCO + hydrogen atom, [H] | 101.7 |
| C-C | vinyl radical, [CH]=C + [CH2]C(C)CCO | 100.3 |
| C-H | C=CCC(C)[CH]CO + hydrogen atom, [H] | 99.5 |
| C-O | [CH2]CC(C)CC=C + hydroxyl radical, [OH] | 94.0 |
| C-H | C=CCC(C)C[CH]O + hydrogen atom, [H] | 93.8 |
| C-C | C=CC[CH]CCO + methyl radical, [CH3] | 88.3 |
| C-C | C=CC[CH]C + [CH2]CO | 88.1 |
| C-C | [CH2]C(C)CC=C + [CH2]O | 86.1 |
| C-H | C=C[CH]C(C)CCO + hydrogen atom, [H] | 85.5 |
| C-C | allyl radical, [CH2]C=C + C[CH]CCO | 73.0 |